## Computed geometry (gas phase, Å, at the energy minimum)

23
C4H9BN6O3
N -0.492 1.673 -0.414
H 1.135 -0.785 0.850
H -1.391 2.056 1.408
C 1.028 -2.768 1.549
N -1.712 -2.075 1.474
H -1.212 2.145 -0.935
O -0.247 2.401 -3.188
H 0.234 1.332 1.488
H -0.095 2.601 -4.114
C 0.599 1.249 -1.088
O 1.482 0.566 -0.558
N -2.667 -0.134 1.137
H 2.104 -2.772 1.690
H 2.406 0.752 -2.705
H 0.773 -3.347 0.660
N 0.587 -1.385 1.456
N -2.878 -1.381 1.341
H 0.555 -3.238 2.406
B 0.741 1.667 -2.626
C -0.720 1.327 0.966
C -0.751 -1.179 1.348
O 1.838 1.264 -3.292
N -1.315 0.030 1.146
SMILES: CNc1nnnn1CNC(=O)B(O)O

17
C7H8O2
H 1.979 -1.057 -0.046
C 2.415 0.542 -1.421
O -1.856 -1.014 -0.467
C 3.125 1.091 -2.229
H -2.165 -0.922 2.612
H -1.197 1.342 -0.990
H 3.749 1.575 -2.938
H -2.888 -2.178 1.575
H -1.254 -2.381 2.258
C 1.607 -0.133 -0.466
C 0.418 0.324 -0.060
C -0.261 1.574 -0.487
C -1.387 -1.012 0.637
C -1.970 -1.672 1.848
O -0.214 -0.399 0.953
H -0.482 2.187 0.386
H 0.381 2.133 -1.162
SMILES: C#C/C=C(\C)OC(C)=O